Computed conformers (gas phase, atoms numbered as in the SMILES, hydrogens last, ±0.004 eV)

**O=C(NCOCCc1ccc(OC(F)(F)F)cc1)c1cccnc1**

conformer: shape, ΔE (eV)
1: O1-C2-N3-C4 -7°; C2-N3-C4-O5 -102°; N3-C4-O5-C6 75°; C4-O5-C6-C7 -143°; O5-C6-C7-C8 67°, 0.000
2: O1-C2-N3-C4 -4°; C2-N3-C4-O5 -80°; N3-C4-O5-C6 -70°; C4-O5-C6-C7 151°; O5-C6-C7-C8 -72°, 0.050
3: O1-C2-N3-C4 -4°; C2-N3-C4-O5 -98°; N3-C4-O5-C6 66°; C4-O5-C6-C7 72°; O5-C6-C7-C8 -178°, 0.082
4: O1-C2-N3-C4 -177°; C2-N3-C4-O5 -85°; N3-C4-O5-C6 -61°; C4-O5-C6-C7 158°; O5-C6-C7-C8 -56°, 0.164
5: O1-C2-N3-C4 5°; C2-N3-C4-O5 79°; N3-C4-O5-C6 49°; C4-O5-C6-C7 64°; O5-C6-C7-C8 -83°, 0.165

**NC(=O)[C@H]1CCN(C=O)C1**

1: H11-N1-C2-O3 179°; N1-C2-C4-C5 115°; C6-N7-C8-O9 5°, 0.000
2: H11-N1-C2-O3 -8°; N1-C2-C4-C5 175°; C6-N7-C8-O9 -179°, 0.004
3: H11-N1-C2-O3 -174°; N1-C2-C4-C5 131°; C6-N7-C8-O9 180°, 0.013
4: H11-N1-C2-O3 5°; N1-C2-C4-C5 -91°; C6-N7-C8-O9 -176°, 0.030
5: H11-N1-C2-O3 -179°; N1-C2-C4-C5 75°; C6-N7-C8-O9 -11°, 0.038

**CO[P@](=O)(O)OCC(C)C**

1: C1-O2-P3-O4 45°; O2-P3-O5-H14 147°; O2-P3-O6-C7 -77°; P3-O6-C7-C8 -172°; O6-C7-C8-C9 -175°, 0.000
2: C1-O2-P3-O4 45°; O2-P3-O5-H14 147°; O2-P3-O6-C7 -77°; P3-O6-C7-C8 -180°; O6-C7-C8-C9 -62°, 0.000
3: C1-O2-P3-O4 -48°; O2-P3-O5-H14 105°; O2-P3-O6-C7 -174°; P3-O6-C7-C8 176°; O6-C7-C8-C9 -63°, 0.010
4: C1-O2-P3-O4 -179°; O2-P3-O5-H14 107°; O2-P3-O6-C7 -178°; P3-O6-C7-C8 -173°; O6-C7-C8-C9 -175°, 0.026
5: C1-O2-P3-O4 180°; O2-P3-O5-H14 105°; O2-P3-O6-C7 -174°; P3-O6-C7-C8 92°; O6-C7-C8-C9 60°, 0.026

**NCc1ccns1**

1: H8-N1-C2-C3 -171°; N1-C2-C3-C4 -155°, 0.000
2: H8-N1-C2-C3 60°; N1-C2-C3-C4 93°, 0.026
3: H8-N1-C2-C3 -175°; N1-C2-C3-C4 28°, 0.030